# Bonds broken and formed (calculated, gas phase, 298.15 K, bond dissociation enthalpies in kJ/mol, from a machine-learned potential, ±2 kJ/mol)

NCCCCCO + BrBr → NCC(Br)CCCO + Br: ΔH -57.7 kJ/mol
  broken: C-H in NCCCCCO 404.4, Br-Br in BrBr 192.5
  formed: C-Br in NCC(Br)CCCO 289.9, H-Br in Br 364.7